Geometry and vibrations (computed, gas phase, Å, at the energy minimum)

CNc1nc(N(C)[C@@H](C)F)c(C(F)(F)F)nc1C(=O)OC, C11H14F4N4O2:

35
C11H14F4N4O2
H 4.33 -0.75 1.45
H 4.98 0.35 0.22
C -1.17 0.01 -1.10
H -0.50 -0.48 -3.76
F 0.05 -1.84 3.07
F 3.04 2.07 0.36
H 2.53 0.95 -2.00
F 2.01 -1.53 2.25
H -5.38 -0.31 2.67
H 3.85 -0.10 -1.45
N 2.24 -0.03 -0.14
H -0.51 1.26 -3.47
H -2.83 0.18 -2.19
C 0.87 -0.13 -0.02
H 2.37 0.81 1.74
C -5.18 -0.19 1.61
C 2.77 0.02 -1.50
C 0.82 -0.95 2.46
C 4.36 0.28 1.11
N 0.17 0.04 -1.14
H -1.88 0.49 -4.29
N -1.13 -0.42 1.24
C 2.95 0.75 0.83
H -5.64 -1.00 1.04
C 0.19 -0.46 1.18
F 1.03 0.05 3.35
H 2.35 -0.80 -2.07
H 4.79 0.90 1.88
C -1.14 0.37 -3.51
C -1.84 -0.16 0.15
H -5.56 0.76 1.25
O -3.76 -0.24 1.49
N -1.82 0.16 -2.26
C -3.31 -0.11 0.25
O -4.04 0.05 -0.71

Harmonic vibrations (cm^-1): 27, 40, 65, 65, 82, 86, 107, 118, 133, 140, 148, 164, 171, 180, 202, 213, 236, 244, 253, 296, 303, 334, 337, 352, 388, 416, 450, 480, 508, 512, 537, 566, 612, 627, 634, 690, 694, 724, 734, 779, 795, 828, 847, 878, 922, 1003, 1029, 1058, 1099, 1103, 1138, 1152, 1160, 1162, 1167, 1179, 1185, 1194, 1219, 1226, 1264, 1294, 1324, 1354, 1374, 1391, 1414, 1423, 1454, 1460, 1465, 1482, 1488, 1491, 1498, 1500, 1505, 1507, 1510, 1517, 1530, 1550, 1602, 1638, 1734, 3045, 3060, 3066, 3068, 3108, 3139, 3148, 3149, 3154, 3159, 3172, 3185, 3186, 3567
Zero-point energy: 693.6 kJ/mol
Entropy at 298.15 K (vibrations below 60 cm^-1 counted as 60): 631.6 J/(mol K)
Rotational constants (GHz): 0.434, 0.224, 0.163

CNc1nc(NN)n([C@@](C)(CN)CC(=O)O)n1, C8H17N7O2:

34
C8H17N7O2
H -2.49 0.67 0.97
H -0.35 3.40 -0.16
H -4.04 0.50 -2.07
C 1.32 -4.13 1.21
H 0.07 -3.04 2.47
C -2.49 0.91 -1.12
C -0.31 1.81 1.94
O -3.82 0.79 -1.17
H -2.49 2.34 0.44
H 1.48 -1.78 -2.58
N -0.24 -0.87 1.31
H 0.75 1.77 2.19
H 2.76 -0.79 -2.54
C -0.53 1.41 0.49
H 1.86 2.77 0.63
C 0.33 -1.96 0.84
H -0.67 2.83 2.09
N 1.56 2.63 -0.32
N 0.28 -3.16 1.50
H 2.04 1.82 -0.70
H 2.33 -3.78 1.46
N 1.78 -0.83 -2.77
C 0.69 -0.56 -0.68
C 0.13 2.46 -0.42
H 0.32 0.46 -2.34
O -1.78 0.68 -2.07
H -0.82 1.14 2.62
N 0.02 0.06 0.31
N 1.10 0.04 -1.87
H -0.11 2.27 -1.46
H 1.12 -5.04 1.78
N 0.93 -1.83 -0.38
H 1.31 -4.37 0.15
C -2.04 1.35 0.25

Harmonic vibrations (cm^-1): 29, 45, 68, 91, 106, 136, 146, 152, 165, 176, 193, 207, 223, 255, 259, 290, 310, 315, 327, 350, 378, 406, 445, 469, 514, 559, 578, 618, 647, 661, 671, 687, 710, 767, 797, 814, 870, 888, 896, 930, 974, 994, 999, 1031, 1071, 1110, 1126, 1136, 1157, 1163, 1177, 1191, 1204, 1222, 1243, 1272, 1322, 1328, 1358, 1385, 1405, 1412, 1415, 1426, 1447, 1450, 1454, 1487, 1490, 1499, 1510, 1521, 1525, 1544, 1573, 1642, 1655, 1705, 1805, 3015, 3042, 3049, 3055, 3102, 3111, 3127, 3149, 3153, 3157, 3460, 3516, 3551, 3559, 3612, 3615, 3764
Zero-point energy: 751.3 kJ/mol
Entropy at 298.15 K (vibrations below 60 cm^-1 counted as 60): 562.1 J/(mol K)
Rotational constants (GHz): 0.584, 0.352, 0.332

CNc1nc(Nc2c(Cl)c(C=O)nc(Cl)c2S(N)(=O)=O)ns1, C9H8Cl2N6O3S2:

30
C9H8Cl2N6O3S2
Cl 3.41 0.41 2.33
H -2.79 1.62 -1.14
N 0.38 -2.11 2.82
C -0.22 -2.01 1.66
N 1.52 2.28 -1.61
C 1.52 -1.42 3.00
H 1.50 -2.37 4.94
H 0.28 -3.37 -1.97
C 2.14 -1.70 4.34
H -2.41 4.20 -2.52
H 2.71 0.93 0.13
H -2.58 2.78 -3.56
C 0.23 -1.23 0.58
O 3.19 -1.29 4.73
S 0.26 3.11 -2.32
N 1.78 0.58 -0.05
O 0.47 -0.97 -2.00
N -0.30 -3.13 -1.18
N -2.26 2.39 -1.51
C 0.97 1.43 -0.78
H -1.18 -3.62 -1.12
H -3.89 3.24 -2.45
C 1.32 -0.38 0.82
C -0.93 2.22 -1.40
C 2.01 -0.54 2.05
N -0.36 1.36 -0.59
O -1.83 -1.17 -1.07
C -2.81 3.19 -2.58
Cl -1.68 -2.93 1.54
S -0.45 -1.50 -1.06

Harmonic vibrations (cm^-1): 28, 40, 44, 53, 69, 86, 109, 118, 138, 161, 164, 189, 194, 224, 225, 229, 234, 252, 288, 291, 308, 324, 344, 357, 404, 416, 434, 441, 479, 489, 523, 533, 556, 580, 601, 608, 638, 641, 658, 667, 692, 728, 759, 765, 834, 855, 890, 943, 1016, 1017, 1063, 1091, 1100, 1114, 1156, 1187, 1206, 1251, 1296, 1338, 1382, 1386, 1413, 1423, 1432, 1441, 1478, 1490, 1501, 1522, 1560, 1577, 1585, 1614, 1632, 1772, 2980, 3024, 3092, 3155, 3550, 3599, 3609, 3674
Zero-point energy: 504.4 kJ/mol
Entropy at 298.15 K (vibrations below 60 cm^-1 counted as 60): 638.8 J/(mol K)
Rotational constants (GHz): 0.305, 0.167, 0.125

CNc1nc(O)cnc1C(=O)OC, C7H9N3O3:

22
C7H9N3O3
O 2.18 1.09 1.37
O 0.58 -0.26 2.17
N 1.14 1.08 -1.06
H 3.63 1.70 2.62
H -3.33 -1.10 -0.20
H 2.98 0.08 3.00
C -0.67 -0.35 -0.43
C -0.52 0.39 -2.57
C 1.08 0.36 1.24
C -2.56 -1.78 0.16
C 0.51 0.37 -0.12
N -1.18 -0.32 -1.68
H -0.95 -1.08 1.41
N -1.34 -1.08 0.48
H -2.92 -2.26 1.07
C 0.65 1.10 -2.28
O -1.01 0.43 -3.82
H -1.80 -0.12 -3.82
H -2.39 -2.54 -0.60
H 1.15 1.68 -3.04
H 2.03 1.52 3.40
C 2.74 1.09 2.69

Harmonic vibrations (cm^-1): 57, 82, 104, 132, 150, 158, 170, 199, 238, 316, 334, 343, 400, 419, 481, 537, 582, 599, 619, 682, 711, 743, 754, 828, 846, 875, 1000, 1024, 1089, 1157, 1162, 1182, 1185, 1209, 1223, 1255, 1281, 1359, 1380, 1421, 1460, 1482, 1491, 1497, 1507, 1519, 1527, 1577, 1609, 1652, 1729, 3043, 3065, 3105, 3147, 3151, 3181, 3210, 3567, 3783
Zero-point energy: 446.2 kJ/mol
Entropy at 298.15 K (vibrations below 60 cm^-1 counted as 60): 459.2 J/(mol K)
Rotational constants (GHz): 1.291, 0.585, 0.405

CNc1nc(OC(=O)[C@@H]2CCN(C(=O)OC)C2)ccc1C=O, C14H17N3O5:

39
C14H17N3O5
H 1.07 -1.83 0.21
C -1.17 -2.50 2.60
H 3.46 1.31 3.25
C -1.49 -1.60 0.28
H -2.67 -1.63 -3.25
O 2.60 -0.19 1.34
O 1.51 0.60 3.16
C 1.71 -0.29 2.16
H -0.05 -1.42 4.15
C -0.36 -1.30 3.11
C 1.27 2.18 -0.71
C -0.92 2.48 -4.46
H -2.23 -2.35 2.74
N -0.42 0.20 -1.52
C 2.44 1.68 3.16
H 1.32 -3.15 1.36
H 0.59 2.16 0.15
N 0.80 -1.29 2.22
C -2.02 -0.79 -3.04
N 0.53 2.24 -1.95
H -0.87 -3.41 3.12
H 0.60 3.03 -2.58
H 2.35 2.27 2.25
C -1.04 1.35 -3.55
C 0.72 -2.26 1.14
H 1.90 3.06 -0.65
C -1.25 -0.76 -1.88
C -0.31 1.27 -2.33
H 2.17 2.29 4.02
O -2.15 -0.69 0.68
H -0.94 -3.61 0.71
H 1.89 1.28 -0.65
C -0.78 -2.62 1.13
O -0.21 3.46 -4.28
H -0.92 -0.38 3.01
O -1.27 -1.85 -1.05
H -1.55 2.41 -5.36
C -1.89 0.30 -3.88
H -2.45 0.35 -4.80

Harmonic vibrations (cm^-1): 19, 32, 37, 44, 80, 91, 116, 118, 127, 146, 150, 169, 182, 191, 201, 203, 215, 252, 264, 308, 310, 339, 350, 405, 425, 433, 470, 529, 544, 585, 604, 644, 647, 675, 700, 742, 753, 785, 788, 795, 815, 842, 845, 878, 904, 944, 963, 970, 1003, 1013, 1020, 1023, 1083, 1089, 1114, 1123, 1150, 1154, 1161, 1189, 1198, 1214, 1223, 1225, 1234, 1238, 1246, 1250, 1298, 1315, 1337, 1349, 1362, 1386, 1401, 1411, 1433, 1436, 1463, 1490, 1491, 1494, 1497, 1504, 1513, 1520, 1527, 1535, 1579, 1638, 1655, 1716, 1768, 1826, 2946, 3042, 3042, 3062, 3069, 3072, 3106, 3116, 3116, 3124, 3138, 3142, 3153, 3173, 3177, 3240, 3554
Zero-point energy: 818.2 kJ/mol
Entropy at 298.15 K (vibrations below 60 cm^-1 counted as 60): 627.2 J/(mol K)
Rotational constants (GHz): 0.444, 0.198, 0.148